**Bond lengths and angles (computed, isolated molecules, atoms numbered as in the SMILES, hydrogens last)**

C#Cc1cc(/C(=C/C(=O)Nc2csc(N)c2)C(N)=O)ccn1

bond: length (Å)
C1#C2: 1.206
C2-C3: 1.435
C3:C4: 1.397
C4:C5: 1.392
C5-C6: 1.484
C6=C7: 1.344
C7-C8: 1.496
C8=O9: 1.223
C8-N10: 1.350
N10-C11: 1.398
C11:C12: 1.364
C12:S13: 1.725
S13:C14: 1.725
C14-N15: 1.396
C14:C16: 1.362
C6-C17: 1.504
C17-N18: 1.349
C17=O19: 1.224
C5:C20: 1.396
C20:C21: 1.388
C21:N22: 1.333
N22:C3: 1.340
C16:C11: 1.431
C1-H23: 1.062
C4-H24: 1.081
C7-H25: 1.083
N10-H26: 1.014
C12-H27: 1.073
N15-H28: 1.008
N15-H29: 1.008
C16-H30: 1.081
N18-H31: 1.004
N18-H32: 1.002
C20-H33: 1.081
C21-H34: 1.082

angle: value (degrees)
C1-C2-C3: 178.0
C2-C3-C4: 119.4
C2-C3-N22: 117.3
C4-C3-N22: 123.3
C3-C4-C5: 119.2
C4-C5-C6: 121.5
C4-C5-C20: 117.5
C6-C5-C20: 121.0
C5-C6-C7: 119.3
C5-C6-C17: 116.0
C7-C6-C17: 124.7
C6-C7-C8: 132.6
C7-C8-O9: 117.5
C7-C8-N10: 117.9

C#Cc1cc(/C(=C\C(=O)Nc2csc(N)c2)C(N)=O)ccn1

bond: length (Å)
C1#C2: 1.206
C2-C3: 1.436
C3:C4: 1.397
C4:C5: 1.390
C5-C6: 1.483
C6=C7: 1.338
C7-C8: 1.485
C8=O9: 1.218
C8-N10: 1.365
N10-C11: 1.399
C11:C12: 1.364
C12:S13: 1.724
S13:C14: 1.724
C14-N15: 1.394
C14:C16: 1.363
C6-C17: 1.513
C17-N18: 1.353
C17=O19: 1.217
C5:C20: 1.392
C20:C21: 1.389
C21:N22: 1.333
N22:C3: 1.340
C16:C11: 1.431
C1-H23: 1.062
C4-H24: 1.081
C7-H25: 1.084
N10-H26: 1.004
C12-H27: 1.073
N15-H28: 1.008
N15-H29: 1.008
C16-H30: 1.081
N18-H31: 1.003
N18-H32: 1.002
C20-H33: 1.080
C21-H34: 1.082

angle: value (degrees)
C1-C2-C3: 178.3
C2-C3-C4: 119.5
C2-C3-N22: 117.2
C4-C3-N22: 123.3
C3-C4-C5: 119.0
C4-C5-C6: 120.8
C4-C5-C20: 117.9
C6-C5-C20: 121.2
C5-C6-C7: 124.9
C5-C6-C17: 119.1
C7-C6-C17: 116.0
C6-C7-C8: 124.4
C7-C8-O9: 124.1
C7-C8-N10: 112.6

CCc1cccnc1SC

bond: length (Å)
C1-C2: 1.529
C2-C3: 1.502
C3:C4: 1.385
C4:C5: 1.392
C5:C6: 1.383
C6:N7: 1.339
N7:C8: 1.329
C8-S9: 1.764
S9-C10: 1.796
C8:C3: 1.410
C1-H11: 1.089
C1-H12: 1.089
C1-H13: 1.090
C2-H14: 1.091
C2-H15: 1.092
C4-H16: 1.083
C5-H17: 1.080
C6-H18: 1.082
C10-H19: 1.085
C10-H20: 1.088
C10-H21: 1.085

angle: value (degrees)
C1-C2-C3: 112.1
C2-C3-C4: 121.3
C2-C3-C8: 122.1
C4-C3-C8: 116.5
C3-C4-C5: 120.4
C4-C5-C6: 118.0
C5-C6-N7: 123.3
C6-N7-C8: 117.9
N7-C8-S9: 117.9
N7-C8-C3: 123.9
S9-C8-C3: 118.2
C8-S9-C10: 100.7